Bond dissociation enthalpy by substituent, computed (gas phase, 298.15 K, ±2 kJ/mol):

| substituent | molecule | product | bond dissociation enthalpy (kJ/mol) |
| --- | --- | --- | --- |
| 2-hydroxyethyl | CC(=O)Oc1cccc(CCCO)c1 | CC(=O)Oc1c[c]cc(CCCO)c1 + [H] | 472 |
| hydroxymethyl | CC(=O)Oc1cccc(CCO)c1 | CC(=O)Oc1c[c]cc(CCO)c1 + [H] | 472 |
| carboxymethyl | CC(=O)Oc1cccc(CCC(=O)O)c1 | CC(=O)Oc1c[c]cc(CCC(=O)O)c1 + [H] | 473 |
| hydroxy | CC(=O)Oc1cccc(CO)c1 | CC(=O)Oc1c[c]cc(CO)c1 + [H] | 472 |
| H | CC(=O)Oc1cccc(C)c1 | CC(=O)Oc1c[c]cc(C)c1 + [H] | 472 |